**Calculated heats of reaction (isolated molecules, 298.15 K, machine-learned potential, ±0.04 eV)**

reaction: type | ΔH (eV)
- C#CCNC(=O)c1cccc(C=O)c1 + ClCl ⇌ C#CCNC(=O)c1cccc(C=O)c1Cl + Cl: chlorination of the aromatic ring | -1.030